Computed conformers of N#CCCC(=O)OCBr (isolated molecules, atoms numbered as in the SMILES, hydrogens last, machine-learned potential, ±0.1 kcal/mol):

| conformer | shape | energy above the lowest (kcal/mol) |
| --- | --- | --- |
| 1 | C2-C3-C4-C5 180°; C3-C4-C5-O6 -6°; C4-C5-O7-C8 176°; C5-O7-C8-Br9 -84° | 0.00 |
| 2 | C2-C3-C4-C5 -69°; C3-C4-C5-O6 -19°; C4-C5-O7-C8 176°; C5-O7-C8-Br9 -84° | 0.30 |
| 3 | C2-C3-C4-C5 -180°; C3-C4-C5-O6 -79°; C4-C5-O7-C8 -172°; C5-O7-C8-Br9 84° | 1.39 |
| 4 | C2-C3-C4-C5 179°; C3-C4-C5-O6 -1°; C4-C5-O7-C8 -180°; C5-O7-C8-Br9 -179° | 2.12 |
| 5 | C2-C3-C4-C5 -69°; C3-C4-C5-O6 -21°; C4-C5-O7-C8 178°; C5-O7-C8-Br9 180° | 2.53 |